Calculated isomers of C9H16N4O4 (isolated molecules, 298.15 K, machine-learned potential, ±0.3 kcal/mol):

isomer: ΔH relative to the lowest isomer listed (kcal/mol)
CO[C@@H]1CNN(C(=O)NC2CNC2)[C@H]1C(=O)O: 0.0
CO[C@@H]1CNN(C(=O)NC2CNC2)[C@@H]1C(=O)O: 1.0